**Electron affinities of radicals (computed, gas phase, 298.15 K, machine-learned potential, ±0.5 kcal/mol)**

radical	anion	electron affinity (kcal/mol)
O=C1C=CC=C[C]1Oc1ccccc1	O=c1cccc[c-]1Oc1ccccc1	58.3
O=C1C=CC=C[C]1S	O=c1cccc[c-]1S	57.2
O=C1C=CC=CC1[S]	O=C1C=CC=CC1[S-]	61.3
O=C1C=CC=C[C]1[SiH3]	O=c1cccc[c-]1[SiH3]	60.2